Relaxed molecules, calculated positions (Å). Atoms in no particular order

atom x y z
H1 -0.825 0.674 -1.952
C2 -0.049 0.056 -1.512
C3 1.067 -0.187 -2.203
Si4 -1.249 0.432 2.454
H5 0.451 1.351 0.806
H6 0.664 -1.673 1.427
H7 0.346 1.105 -3.997
H8 -1.785 -0.939 2.596
H9 1.846 -0.816 -1.793
H10 -2.368 1.358 2.188
S11 1.472 0.409 -3.801
C12 -0.043 0.420 1.055
C13 -0.314 -0.469 -0.153
C14 0.795 -0.815 0.783
H15 -0.609 0.827 3.725
H16 -1.204 -1.084 -0.075
H17 1.810 -0.649 0.453

SMILES: [SiH3][C@H]1C[C@@H]1/C=C/S

atom x y z
H1 1.253 4.157 0.577
H2 1.884 0.939 -1.471
H3 -2.712 0.010 0.248
H4 0.271 0.236 -1.519
C5 1.581 3.146 0.351
H6 -0.347 0.411 1.574
H7 0.427 -1.107 2.019
C8 -0.928 -1.213 0.395
C9 0.991 0.745 -0.876
H10 1.840 2.647 1.283
O11 -0.579 -2.436 -0.104
H12 -3.620 -2.108 -1.255
H13 2.453 3.193 -0.299
C14 -2.190 -0.899 0.006
S15 0.211 2.328 -0.485
C16 -1.648 -2.896 -0.813
C17 -2.661 -2.001 -0.781
H18 2.066 0.372 0.958
C19 1.329 -0.127 0.326
H20 -1.528 -3.862 -1.267
H21 1.798 -1.043 -0.040
C22 0.109 -0.494 1.174

SMILES: CSCCCc1ccco1

atom x y z
C1 -1.103 -1.517 1.083
H2 -1.042 -0.124 -1.415
H3 1.305 -2.580 1.084
H4 1.927 -1.244 0.104
H5 0.293 2.419 -0.228
C6 -0.284 1.429 -2.620
H7 -2.047 -0.992 1.102
H8 2.011 -1.155 1.856
H9 0.750 1.084 1.774
H10 0.202 2.396 -2.661
C11 1.396 -1.498 1.023
H12 -0.543 0.963 -3.559
H13 -1.112 -2.598 1.093
C14 -0.547 0.837 -1.455
C15 -0.183 1.446 -0.167
C16 0.077 0.640 1.043
C17 0.047 -0.844 1.050
O18 -1.149 1.339 0.894

SMILES: C=C[C@H]1O[C@H]1C(=C)C

atom x y z
C1 1.519 0.710 1.402
C2 3.588 -0.531 1.578
C3 -3.068 0.357 -2.443
H4 -1.306 2.420 2.421
C5 0.585 1.713 1.943
C6 -0.748 1.590 2.003
O7 0.477 -1.743 -2.147
C8 -2.902 -0.832 -1.739
O9 2.653 -2.438 -2.330
C10 2.100 -0.959 -0.295
C11 -2.745 1.563 -1.833
H12 4.504 -0.747 2.110
H13 -3.139 -1.777 -2.207
H14 3.962 -1.990 0.067
H15 -2.862 2.491 -2.375
C16 -2.085 0.399 0.185
H17 3.538 -2.361 -1.976
B18 1.730 -1.727 -1.621
C19 -2.417 -0.807 -0.436
H20 -0.184 -1.273 -1.635
C21 -2.253 1.583 -0.531
H22 1.034 2.613 2.349
C23 3.276 -1.225 0.414
C24 1.243 0.020 0.220
H25 -2.283 -1.737 0.104
H26 0.345 0.283 -0.324
C27 -1.536 0.379 1.596
H28 -0.914 -0.511 1.706
H29 -1.979 2.526 -0.077
H30 -2.374 0.262 2.289
C31 2.718 0.436 2.066
H32 2.958 0.973 2.974
H33 -3.435 0.341 -3.459

SMILES: OB(O)c1cccc(/C=C\Cc2ccccc2)c1